Electron affinities of radicals, computed (isolated molecules, 298.15 K, ±0.6 kcal/mol):

radical: anion | electron affinity (kcal/mol)
- CC(C)[C](N)C(=O)OCS(C)(=O)=O: CC(C)[C-](N)C(=O)OCS(C)(=O)=O | 39.4
- CC(C)C([NH])C(=O)OCS(C)(=O)=O: CC(C)C([NH-])C(=O)OCS(C)(=O)=O | 47.6
- C=CC(CCC[O])CC(C)(C)C: C=CC(CCC[O-])CC(C)(C)C | 48.2
- [S]c1ccc(-c2ccccc2)[nH]1: [S-]c1ccc(-c2ccccc2)[nH]1 | 49.2
- CC(C)C(N)C(=O)O[CH]S(C)(=O)=O: CC(C)C(N)C(=O)O[CH-]S(C)(=O)=O | 52.2
- SC1=CC=C(c2ccccc2)[N]1: Sc1ccc(-c2ccccc2)[n-]1 | 53.4
- [CH2]S(=O)(=O)N1CCOC(C2CC2)C1: [CH2-]S(=O)(=O)N1CCOC(C2CC2)C1 | 53.8
- [CH2]S(=O)(=O)COC(=O)C(N)C(C)C: [CH2-]S(=O)(=O)COC(=O)C(N)C(C)C | 62.0
- COC(=O)[CH]C(=O)ON=CP(C)C: COC(=O)[CH-]C(=O)ON=CP(C)C | 66.9
- O=C(O)[CH]c1cc(=O)c2ccccc2o1: O=C(O)[CH-]c1cc(=O)c2ccccc2o1 | 68.2
- [O]c1ccncc1CO: [O-]c1ccncc1CO | 76.7
- [O]C(=O)Cc1cc(=O)c2ccccc2o1: O=C([O-])Cc1cc(=O)c2ccccc2o1 | 92.2